Calculated positions (Å), relaxed molecules. Atoms in the order of the SMILES, hydrogens last

CC(=O)N[C@@H](O)/C=C/C(=O)C(C)C:

Angles: C1–C2–O3 123°, C1–C2–N4 116°, O3–C2–N4 121°, C2–N4–C5 118°, N4–C5–O6 112°, N4–C5–C7 109°, O6–C5–C7 110°, C5–C7–C8 124°, C7–C8–C9 121°, C8–C9–O10 122°, C8–C9–C11 116°, O10–C9–C11 122°, C9–C11–C12 112°, C9–C11–C13 109°, C12–C11–C13 112°

C1: at (1.616, -2.966, -3.902)
C2: at (1.538, -2.897, -2.401)
O3: at (2.215, -3.609, -1.674)
N4: at (0.672, -1.985, -1.880)
C5: at (0.664, -1.783, -0.441)
O6: at (1.909, -1.353, 0.039)
C7: at (-0.393, -0.786, -0.100)
C8: at (-0.164, 0.334, 0.583)
C9: at (-1.271, 1.291, 0.868)
O10: at (-2.399, 1.103, 0.458)
C11: at (-0.908, 2.494, 1.715)
C12: at (-1.987, 3.558, 1.674)
C13: at (-0.637, 2.022, 3.148)
H14: at (1.635, -4.011, -4.198)
H15: at (0.786, -2.461, -4.390)
H16: at (2.550, -2.509, -4.222)
H17: at (0.301, -1.265, -2.474)
H18: at (0.416, -2.752, 0.003)
H19: at (2.515, -2.081, -0.142)
H20: at (-1.399, -1.004, -0.439)
H21: at (0.833, 0.563, 0.934)
H22: at (0.028, 2.893, 1.308)
H23: at (-1.690, 4.419, 2.272)
H24: at (-2.178, 3.890, 0.656)
H25: at (-2.921, 3.166, 2.072)
H26: at (-1.549, 1.609, 3.582)
H27: at (-0.317, 2.862, 3.763)
H28: at (0.137, 1.257, 3.189)

N#C[C@H]1C=C[C@H](CF)C=C1:

Angles: N1–C2–C3 180°, C2–C3–C4 110°, C2–C3–C10 110°, C4–C3–C10 113°, C3–C4–C5 123°, C4–C5–C6 124°, C5–C6–C7 111°, C5–C6–C9 113°, C7–C6–C9 109°, C6–C7–F8 110°, C6–C9–C10 124°, C3–C10–C9 123°

N1: at (1.889, -2.693, 2.393)
C2: at (1.063, -2.148, 1.794)
C3: at (0.014, -1.456, 1.026)
C4: at (-0.189, -0.063, 1.557)
C5: at (-0.097, 1.028, 0.799)
C6: at (0.214, 1.006, -0.666)
C7: at (-0.895, 1.677, -1.464)
F8: at (-1.002, 3.007, -1.085)
C9: at (0.435, -0.381, -1.186)
C10: at (0.348, -1.481, -0.443)
H11: at (-0.902, -2.036, 1.189)
H12: at (-0.417, 0.022, 2.611)
H13: at (-0.264, 1.999, 1.244)
H14: at (1.118, 1.598, -0.843)
H15: at (-1.855, 1.197, -1.277)
H16: at (-0.675, 1.654, -2.532)
H17: at (0.680, -0.478, -2.238)
H18: at (0.530, -2.453, -0.881)

CC#C[C@@](O)(CCC)OC:

Angles: C1–C2–C3 179°, C2–C3–C4 179°, C3–C4–O5 109°, C3–C4–C6 112°, C3–C4–O9 111°, O5–C4–C6 107°, O5–C4–O9 111°, C6–C4–O9 106°, C4–C6–C7 114°, C6–C7–C8 111°, C4–O9–C10 115°

C1: at (0.319, -3.040, -1.942)
C2: at (0.441, -1.945, -0.986)
C3: at (0.530, -1.032, -0.201)
C4: at (0.663, 0.091, 0.752)
O5: at (1.974, 0.107, 1.281)
C6: at (0.441, 1.438, 0.084)
C7: at (-0.953, 1.628, -0.489)
C8: at (-1.100, 2.989, -1.155)
O9: at (-0.297, -0.005, 1.775)
C10: at (-0.203, -1.171, 2.570)
H11: at (-0.230, -2.716, -2.825)
H12: at (1.300, -3.386, -2.258)
H13: at (-0.215, -3.879, -1.499)
H14: at (2.316, -0.789, 1.272)
H15: at (0.650, 2.190, 0.846)
H16: at (1.194, 1.539, -0.698)
H17: at (-1.156, 0.837, -1.214)
H18: at (-1.686, 1.519, 0.310)
H19: at (-0.917, 3.793, -0.442)
H20: at (-0.387, 3.103, -1.973)
H21: at (-2.100, 3.123, -1.563)
H22: at (0.725, -1.182, 3.143)
H23: at (-0.267, -2.072, 1.956)
H24: at (-1.044, -1.142, 3.255)

C#CCc1cccc(/C=C\[SiH3])c1:

Angles: C1–C2–C3 179°, C2–C3–C4 115°, C3–C4–C5 119°, C3–C4–C12 122°, C5–C4–C12 119°, C4–C5–C6 120°, C5–C6–C7 120°, C6–C7–C8 120°, C7–C8–C9 119°, C7–C8–C12 119°, C9–C8–C12 122°, C8–C9–C10 127°, C9–C10–Si11 129°, C4–C12–C8 121°

C1: at (2.536, -1.324, 2.096)
C2: at (2.536, -1.060, 0.920)
C3: at (2.519, -0.736, -0.503)
C4: at (1.233, -0.101, -0.990)
C5: at (1.054, 0.086, -2.361)
C6: at (-0.094, 0.699, -2.842)
C7: at (-1.080, 1.123, -1.959)
C8: at (-0.933, 0.919, -0.586)
C9: at (-2.005, 1.346, 0.323)
C10: at (-2.366, 0.760, 1.478)
Si11: at (-1.742, -0.829, 2.222)
C12: at (0.240, 0.320, -0.115)
H13: at (2.542, -1.561, 3.131)
H14: at (3.353, -0.065, -0.721)
H15: at (2.703, -1.648, -1.073)
H16: at (1.822, -0.241, -3.051)
H17: at (-0.221, 0.847, -3.906)
H18: at (-1.975, 1.601, -2.334)
H19: at (-2.565, 2.215, -0.014)
H20: at (-3.184, 1.238, 2.009)
H21: at (-1.384, -1.807, 1.178)
H22: at (-0.565, -0.613, 3.089)
H23: at (-2.827, -1.379, 3.059)
H24: at (0.403, 0.210, 0.949)